Geometry (calculated, gas phase, Å, at the energy minimum)

20
C9H7F3S
H -1.648 -0.397 -0.746
H 0.811 3.222 0.734
C -0.124 -1.738 -0.065
F -1.827 -2.772 -1.321
C 0.074 0.674 -0.039
C -0.536 1.976 -0.321
F -0.201 -4.017 -0.650
C 1.148 -1.873 0.477
C 1.360 0.529 0.496
H -1.784 4.305 -0.954
C 1.886 -0.728 0.754
S -0.766 4.728 -0.195
F -1.668 -3.311 0.754
H 1.963 1.403 0.697
C -0.074 3.156 0.113
H 2.883 -0.818 1.161
H 1.557 -2.854 0.667
C -0.954 -2.960 -0.326
C -0.657 -0.481 -0.322
H -1.443 1.953 -0.914

Structure: FC(F)(F)c1cccc(/C=C/S)c1